Calculated geometry (gas phase, Å, at the energy minimum):

46
C14H25BN2O4
O -0.5484 -2.0304 -2.5311
H 1.6297 -2.7895 -2.3031
H 3.0603 2.5101 0.2479
C -0.8423 2.2742 0.3325
H 1.8494 2.9671 1.4593
C 2.2654 0.2370 1.0281
H 1.7969 0.0072 1.9922
N 1.8645 -2.7492 -1.3198
N 1.4523 1.2058 0.2932
H -0.0360 0.8284 1.7394
H 0.3172 -1.4662 1.9144
O -0.6471 -3.7480 -0.9880
B -1.9886 2.5139 1.3957
O -1.6831 2.3574 2.7167
H 1.5567 3.2325 -0.2731
H 3.2264 0.6927 1.2635
H -1.5503 0.1599 -2.1737
H 1.4986 -0.6818 -1.5804
H -4.0795 -0.4202 1.3011
H 0.6142 -3.0335 1.1530
H -2.4232 2.5990 3.2777
C -0.8406 0.6633 -1.5258
H -0.8441 2.8232 -1.7991
O -3.2247 3.0165 1.0945
H 2.6713 -1.8757 0.9367
C 1.9925 2.5495 0.4520
C -0.8402 -2.3813 -1.1836
H 2.8660 -2.8633 -1.2405
C 0.0180 -1.4884 -0.2446
H 3.4613 -0.9319 -0.3139
C -2.0006 -0.2388 0.4107
C 1.4695 -1.4252 -0.7866
C -0.6587 -0.0711 -0.1778
C -3.1086 -0.3360 0.8788
C 2.5264 -1.0445 0.2423
H -2.3697 2.1636 -1.2497
H -1.0312 -2.4641 1.3859
H 0.3183 -3.8653 -0.9863
H -3.3797 3.0791 0.1520
H 0.1178 0.6967 -2.0380
C -0.0201 -2.1497 1.1381
C 0.0360 1.0534 0.6689
H -0.2535 3.1874 0.4292
H -1.8967 -2.2038 -0.9785
C -1.2862 2.0799 -1.1367
H -1.0555 -2.6400 -3.0736

Structure: C#C[C@@]12CC[C@@H](B(O)O)[C@@H]1N(C)CC[C@@H](N)[C@]2(C)C(O)O

46
C14H25BN2O4
B -2.7587 -0.5514 -1.3485
H -2.7921 -1.8953 0.3586
C 1.2556 -1.6223 0.8102
C 0.4179 1.3735 -1.4691
C 0.0789 -1.7228 -1.3098
O 3.5718 -0.3264 -0.4219
O 2.3306 -0.6437 -2.3502
H -1.6286 -3.0050 -1.7310
H 0.3492 0.9125 -2.4513
H 0.0521 2.7868 0.6970
H -0.1750 -1.0985 -2.1660
H 3.5597 1.8450 0.3604
H 2.7192 2.9914 1.1460
H -0.8842 -1.3152 1.5632
H 3.2330 -1.1050 0.0354
C 0.4206 -0.8083 -0.0916
H 2.0020 0.5976 1.4979
C 1.9041 -2.3434 1.5314
H 0.9418 2.3238 -1.5763
C 2.5477 0.1864 -1.2358
N 2.6577 2.3006 0.4103
H 2.4756 -2.9672 2.1739
H -1.1939 1.9295 2.6704
C 0.4909 2.0857 1.4079
H 0.9274 -2.3330 -1.5942
N -1.5185 0.6078 1.1178
H 0.9353 2.6865 2.2074
H -3.5280 -0.0594 1.2073
H -2.4467 1.1090 -0.4604
H -3.1423 1.3167 2.2302
O -2.9305 0.7922 -1.2459
C -2.0116 -1.4360 -0.2551
H 3.1659 -0.6824 -2.8218
O -3.2960 -1.2045 -2.4207
H 2.9259 1.1489 -1.5750
C -0.5970 1.2589 2.0529
C -1.1426 -2.5154 -0.8902
C 1.6257 1.3143 0.7600
C 1.2100 0.4955 -0.4999
C -2.7688 0.3671 1.8540
H -2.6091 -0.3120 2.7031
H -3.7506 -0.5916 -3.0032
C -1.0105 -0.6987 0.6605
H -0.8700 -3.2770 -0.1555
H -0.5852 1.5755 -1.1134
H -0.1588 0.5096 2.7312

Structure: C#C[C@@]12CC[C@H](B(O)O)[C@@H]1N(C)CC[C@H](N)[C@@]2(C)C(O)O

31
C10H14F3NO2Si
C -0.0807 -0.6943 1.9266
H -3.0989 1.1979 -1.0995
F -1.9159 -1.5383 -1.2995
H -0.2230 -4.0820 3.4711
O -1.2121 -0.4434 1.0657
C -0.3684 -0.2411 -0.1088
H -0.0469 0.0382 2.7343
N 2.5154 -2.1920 1.0683
Si -0.6540 1.4880 -0.8958
C -0.6111 -1.4126 -1.0442
H -1.4561 2.3926 1.2615
H 0.7109 1.2365 -2.9381
C -0.1156 -2.0302 2.5110
H -2.2992 0.8505 -2.6323
C 0.7610 1.8567 -2.0440
C -0.1639 -3.1186 3.0272
C 0.9029 -0.3564 0.7769
O 2.6206 -0.8493 -0.7508
H -0.8761 3.6769 0.1987
F -0.1999 -2.5821 -0.5310
H 1.3247 0.6326 0.9515
C 2.0745 -1.1830 0.2833
H 1.7221 1.6600 -1.5677
H 1.9115 -2.5947 1.7640
H 0.7335 2.9036 -2.3510
C -0.6741 2.6645 0.5524
F 0.0139 -1.2478 -2.2125
H 3.2462 -2.7627 0.6802
C -2.2973 1.5133 -1.7676
H -2.5221 2.5234 -2.1143
H 0.2780 2.6939 1.0842

Structure: C#C[C@@H]1O[C@@](C(F)(F)F)([Si](C)(C)C)[C@@H]1C(N)=O

31
C10H14F3NO2Si
O -1.2772 -1.8098 2.9856
H 1.3266 -0.6254 -3.1964
C 0.8228 -0.0992 2.0985
O 1.6400 -0.1560 0.8950
H 1.3479 1.1115 -3.5137
F -0.2618 -2.4359 -1.1297
C -1.3678 -1.4345 1.8359
H -1.0475 0.5498 1.1646
H -1.7667 1.1522 -2.7412
C 0.9255 1.1739 2.7911
H 1.0515 3.1677 3.8618
C 0.5095 -0.5638 0.0796
N -2.3432 -1.8590 0.9884
H 1.4337 2.4652 -0.2292
C -0.4534 -0.3558 1.2886
C 0.7315 -2.0075 -0.3212
C -1.5256 0.4040 -1.9845
C 1.4593 0.3534 -2.7367
H -2.2460 -1.7229 -0.0013
H -0.2839 2.5605 0.1422
H -1.6595 -0.5785 -2.4380
H 0.3008 3.1046 -1.4282
C 0.9876 2.2358 3.3567
Si 0.2250 0.6528 -1.3791
C 0.4353 2.3510 -0.6503
H -2.2541 0.5174 -1.1789
F 1.8727 -2.1498 -0.9915
H 2.4780 0.4100 -2.3530
H -2.8925 -2.6421 1.2965
F 0.7763 -2.8425 0.7205
H 1.0552 -0.9270 2.7677

Structure: C#C[C@@H]1O[C@](C(F)(F)F)([Si](C)(C)C)[C@H]1C(N)=O

27
C10H12F2N2O
H -0.8576 2.1681 0.0892
C -1.5941 1.4900 0.5072
H 1.6745 0.8052 -3.7943
C 0.0797 -0.3418 -0.0404
C -1.5683 -0.7627 1.6498
C 0.0460 -2.4659 1.1146
C 0.6070 -1.6155 0.1733
C 2.7051 1.3727 -2.1605
H 1.4428 -1.9508 -0.4261
H -1.9460 1.9032 1.4490
H 2.5479 0.1612 -0.3903
H 3.7444 1.4610 -1.8533
H -2.4260 1.4628 -0.1974
C -1.0198 0.1110 0.7023
H -3.5003 0.2137 1.8857
H 0.4495 -3.4566 1.2644
H 2.2583 2.3645 -2.1704
H -1.5064 -2.6870 2.5810
C -1.0477 -2.0366 1.8519
F -2.3383 0.5270 3.4648
C -2.7454 -0.3120 2.4675
N 2.6408 0.8478 -3.4991
N 2.0260 0.5810 -1.1376
F -3.3512 -1.3643 3.0722
C 0.6714 0.5140 -1.1174
O -0.0134 1.0976 -1.9454
H 3.0212 -0.0874 -3.5407

Structure: Cc1c(C(=O)NCN)cccc1C(F)F